Calculated enthalpies of homolysis of CSc1ccnc(S)c1 (gas phase, 298.15 K, ±0.5 kcal/mol)

bond: radicals formed | enthalpy of homolysis (kcal/mol)
- C-S: [CH3] + [S]c1ccnc(S)c1 | 71.9
- C-S: CSc1c[c]ncc1 + [SH] | 84.9
- S-H: CSc1ccnc([S])c1 + [H] | 86.4
- C-S: C[S] + Sc1c[c]ccn1 | 87.2
- C-H: [CH2]Sc1ccnc(S)c1 + [H] | 95.0
- C-H: CSc1c[c]nc(S)c1 + [H] | 107.9
- C-H: CSc1[c]c(S)ncc1 + [H] | 113.0
- C-H: CSc1[c]cnc(S)c1 + [H] | 114.0